Enthalpies of isomers, computed (gas phase, 298.15 K, ±0.9 kJ/mol)

**C6H12O3S**

isomer,ΔH relative to the lowest isomer listed (kJ/mol)
CS[C@H](C)O[C@@H]1O[C@H]1CO,0
CS[C@H](C)O[C@@H]1O[C@@H]1CO,5
CS[C@H](C)O[C@H]1O[C@@H]1CO,5
CS[C@H](C)O[C@H]1O[C@H]1CO,8

**C10H14N2**

isomer,ΔH relative to the lowest isomer listed (kJ/mol)
CC[C@H]1N[C@@H]1c1ccc(N)cc1,6
CC[C@H]1N[C@H]1c1ccc(N)cc1,0

**C8H13NO3**

isomer,ΔH relative to the lowest isomer listed (kJ/mol)
O=C(O)[C@H]1C[C@H](O)[C@@H]2NCC[C@@H]21,0
O=C(O)[C@H]1C[C@H](O)[C@H]2NCC[C@H]21,14
O=C(O)[C@H]1C[C@H](O)[C@@H]2NCC[C@H]21,48
O=C(O)[C@H]1C[C@H](O)[C@H]2NCC[C@@H]21,58

**C17H21N3O**

isomer,ΔH relative to the lowest isomer listed (kJ/mol)
O=C(C[C@H]1CCN[C@@H]2CCC[C@H]12)c1ccc2[nH]cnc2c1,10
O=C(C[C@H]1CCN[C@@H]2CCC[C@@H]12)c1ccc2[nH]cnc2c1,14
O=C(C[C@H]1CCN[C@H]2CCC[C@H]12)c1ccc2[nH]cnc2c1,0
O=C(C[C@H]1CCN[C@H]2CCC[C@@H]12)c1ccc2[nH]cnc2c1,20